Computed reaction thermochemistry (isolated molecules, 298.15 K, ±0.03 eV)

reaction: type | ΔH (eV) | Gibbs energy of reaction (eV) | log10 K
CC(O)C(=O)O + CN → CNC(=O)C(C)O + O: condensation of the acid with methylamine | -0.327 | -0.307 | 5.2
COCC=CC(C)C + BrBr → COCC(Br)C(Br)C(C)C: addition of bromine to the C=C bond | -1.291 | -0.758 | 12.8
C#Cc1cc(C=C)no1 + Cl → C#Cc1cc(CCCl)no1: addition of hydrogen chloride to the C=C bond | -0.558 | -0.102 | 1.7